Proton affinities of O=C(O)c1ccccc1NCC1CCCSC1 (calculated, isolated molecules, 298.15 K, ±0.6 kcal/mol)

ion formed	atom	proton affinity (kcal/mol)
O=C(O)c1ccccc1[NH2+]CC1CCCSC1	N	222.5
O=C(O)c1ccccc1NCC1CCC[SH+]C1	S	205.4